Relaxed molecules: computed positions (Å); atoms in the order of the SMILES, hydrogens last

# CC#C[C@H](O)/C=C/C(N)=O

atom x y z
C1 3.761 1.422 0.559
C2 2.664 0.550 0.152
C3 1.748 -0.164 -0.171
C4 0.640 -1.036 -0.585
O5 0.294 -0.837 -1.947
C6 -0.567 -0.800 0.271
C7 -1.751 -0.421 -0.199
C8 -2.887 -0.217 0.741
N9 -4.038 0.195 0.147
O10 -2.808 -0.406 1.941
H11 4.629 0.839 0.856
H12 4.052 2.076 -0.261
H13 3.460 2.044 1.400
H14 0.955 -2.076 -0.435
H15 1.109 -0.738 -2.441
H16 -0.447 -0.957 1.336
H17 -1.897 -0.254 -1.258
H18 -4.833 0.386 0.727
H19 -4.083 0.394 -0.834

# C=C(C)COC(=N)Cc1ccc(C)cc1

atom x y z
C1 2.011 3.071 -4.008
C2 1.199 3.121 -2.951
C3 1.001 4.356 -2.128
C4 0.405 1.918 -2.549
O5 0.759 1.601 -1.194
C6 0.118 0.544 -0.660
N7 -0.743 -0.112 -1.319
C8 0.594 0.326 0.758
C9 -0.011 -0.880 1.415
C10 -1.167 -0.776 2.183
C11 -1.743 -1.902 2.760
C12 -1.183 -3.166 2.582
C13 -1.825 -4.387 3.176
C14 -0.024 -3.268 1.814
C15 0.554 -2.143 1.237
H16 2.137 2.160 -4.576
H17 2.566 3.941 -4.330
H18 1.269 4.167 -1.088
H19 -0.048 4.658 -2.138
H20 1.604 5.180 -2.502
H21 0.613 1.062 -3.188
H22 -0.668 2.116 -2.588
H23 -1.109 -0.866 -0.746
H24 0.365 1.231 1.324
H25 1.682 0.247 0.728
H26 -1.620 0.197 2.335
H27 -2.638 -1.797 3.361
H28 -2.528 -4.835 2.473
H29 -2.375 -4.141 4.082
H30 -1.080 -5.142 3.421
H31 0.434 -4.237 1.669
H32 1.454 -2.244 0.645